Bonds broken and formed, computed (gas phase, 298.15 K, bond dissociation enthalpies in kcal/mol, machine-learned potential, ±0.6 kcal/mol)

Cc1ccc2c(C(N)=O)c[nH]c2c1 + water (O) → NC(=O)O + Cc1ccc2cc[nH]c2c1
Broken: C-C in Cc1ccc2c(C(N)=O)c[nH]c2c1 109.6, O-H in water (O) 118.6
Formed: C-O in NC(=O)O 109.2, C-H in Cc1ccc2cc[nH]c2c1 119.8
ΔH = 228.2 - 229.0 = -0.8 kcal/mol